**Calculated molecules in contact (gas phase, best geometry found, against the relaxed molecules far apart, from a machine-learned potential, ±0.1 kcal/mol)**

{"pair": "c1cc[nH+]cc1 with Cl", "interaction_energy_kcal_per_mol": -6.8, "closest_contact": "H···Cl 2.28 Å"}
{"pair": "N[C@@](O)([SiH3])CO with C=O", "interaction_energy_kcal_per_mol": -5.7, "closest_contact": "H···O 1.91 Å"}